Isomers (calculated, gas phase, 298.15 K)

C7H10ClNO3 (±0.5 kcal/mol):

isomer	relative enthalpy (kcal/mol)
COC(=O)[C@H]1CCN(Cl)C(=O)C1	24.3
CC(=O)N/C=C\C(=O)OCCCl	0.0

C11H10N4O (±0.3 kcal/mol):

isomer	relative enthalpy (kcal/mol)
CC(=O)c1ccccc1/C=C\n1ncnn1	2.8
CC(=O)c1ccccc1/C=C/n1ncnn1	0.0

C3H6FNO2 (±0.17 kcal/mol):

isomer	relative enthalpy (kcal/mol)
CO/C(CF)=N\O	2.1
CO/C(CF)=N/O	0.0

C10H12N2 (±0.5 kcal/mol):

isomer	relative enthalpy (kcal/mol)
NCC#CCc1ccc(N)cc1	36.0
C(=N\[C@H]1CCN1)/c1ccccc1	28.6
Cc1ccc([C@H]2CCN=N2)cc1	21.5
c1ccc2c(c1)C[C@H]1NCN[C@@H]21	2.9
N#CCC[C@H](N)c1ccccc1	0.0

C5H10F3N3O (±0.5 kcal/mol):

isomer	relative enthalpy (kcal/mol)
NCCNC(=O)[C@H](N)C(F)(F)F	7.8
NC[C@H](N)C(=O)NCC(F)(F)F	2.7
NCCNC(=O)NCC(F)(F)F	0.0

C6H8ClN (±0.18 kcal/mol):

isomer	relative enthalpy (kcal/mol)
C#CC[C@H]1N[C@H]1CCl	1.7
C#CC[C@H]1N[C@@H]1CCl	0.0

C13H15NO (±0.2 kcal/mol):

isomer	relative enthalpy (kcal/mol)
C=C/C=C(/C(=O)c1ccccc1)N(C)C	1.7
C=C/C=C(\C(=O)c1ccccc1)N(C)C	0.0

C9H18O2SSi (±0.2 kcal/mol):

isomer	relative enthalpy (kcal/mol)
C=CO[C@H](/C=C\[S@](C)=O)[Si](C)(C)C	3.1
C=CO[C@H](/C=C\[S@@](C)=O)[Si](C)(C)C	2.3
C=CO[C@H](/C=C/[S@](C)=O)[Si](C)(C)C	0.2
C=CO[C@H](/C=C/[S@@](C)=O)[Si](C)(C)C	0.0